**Bond lengths and angles, calculated (gas phase, atoms numbered as in the SMILES, hydrogens last)**

CC(C)(C)[C@@H]1CC[C@@H]2CCOCC[C@@H]21

{"bond": "C1-C2", "length_angstrom": 1.533}
{"bond": "C2-C3", "length_angstrom": 1.529}
{"bond": "C2-C4", "length_angstrom": 1.531}
{"bond": "C2-C5", "length_angstrom": 1.544}
{"bond": "C5-C6", "length_angstrom": 1.528}
{"bond": "C6-C7", "length_angstrom": 1.532}
{"bond": "C7-C8", "length_angstrom": 1.553}
{"bond": "C8-C9", "length_angstrom": 1.526}
{"bond": "C9-C10", "length_angstrom": 1.522}
{"bond": "C10-O11", "length_angstrom": 1.415}
{"bond": "O11-C12", "length_angstrom": 1.410}
{"bond": "C12-C13", "length_angstrom": 1.526}
{"bond": "C13-C14", "length_angstrom": 1.530}
{"bond": "C14-C5", "length_angstrom": 1.547}
{"bond": "C14-C8", "length_angstrom": 1.551}
{"bond": "C1-H15", "length_angstrom": 1.090}
{"bond": "C1-H16", "length_angstrom": 1.091}
{"bond": "C1-H17", "length_angstrom": 1.091}
{"bond": "C3-H18", "length_angstrom": 1.089}
{"bond": "C3-H19", "length_angstrom": 1.091}
{"bond": "C3-H20", "length_angstrom": 1.092}
{"bond": "C4-H21", "length_angstrom": 1.090}
{"bond": "C4-H22", "length_angstrom": 1.087}
{"bond": "C4-H23", "length_angstrom": 1.091}
{"bond": "C5-H24", "length_angstrom": 1.099}
{"bond": "C6-H25", "length_angstrom": 1.089}
{"bond": "C6-H26", "length_angstrom": 1.091}
{"bond": "C7-H27", "length_angstrom": 1.090}
{"bond": "C7-H28", "length_angstrom": 1.090}
{"bond": "C8-H29", "length_angstrom": 1.093}
{"bond": "C9-H30", "length_angstrom": 1.093}
{"bond": "C9-H31", "length_angstrom": 1.093}
{"bond": "C10-H32", "length_angstrom": 1.089}
{"bond": "C10-H33", "length_angstrom": 1.098}
{"bond": "C12-H34", "length_angstrom": 1.099}
{"bond": "C12-H35", "length_angstrom": 1.089}
{"bond": "C13-H36", "length_angstrom": 1.093}
{"bond": "C13-H37", "length_angstrom": 1.089}
{"bond": "C14-H38", "length_angstrom": 1.094}

{"angle": "C1-C2-C3", "value_degrees": 107.6}
{"angle": "C1-C2-C4", "value_degrees": 107.0}
{"angle": "C1-C2-C5", "value_degrees": 107.8}
{"angle": "C3-C2-C4", "value_degrees": 110.1}
{"angle": "C3-C2-C5", "value_degrees": 110.0}
{"angle": "C4-C2-C5", "value_degrees": 113.9}
{"angle": "C2-C5-C6", "value_degrees": 116.9}
{"angle": "C2-C5-C14", "value_degrees": 120.9}
{"angle": "C6-C5-C14", "value_degrees": 102.6}
{"angle": "C5-C6-C7", "value_degrees": 103.1}
{"angle": "C6-C7-C8", "value_degrees": 106.0}
{"angle": "C7-C8-C9", "value_degrees": 111.8}
{"angle": "C7-C8-C14", "value_degrees": 105.9}
{"angle": "C9-C8-C14", "value_degrees": 116.7}

CC(C)(C)[C@@H]1CC[C@@H]2CCOCC[C@H]21

{"bond": "C1-C2", "length_angstrom": 1.528}
{"bond": "C2-C3", "length_angstrom": 1.530}
{"bond": "C2-C4", "length_angstrom": 1.529}
{"bond": "C2-C5", "length_angstrom": 1.547}
{"bond": "C5-C6", "length_angstrom": 1.547}
{"bond": "C6-C7", "length_angstrom": 1.524}
{"bond": "C7-C8", "length_angstrom": 1.525}
{"bond": "C8-C9", "length_angstrom": 1.523}
{"bond": "C9-C10", "length_angstrom": 1.519}
{"bond": "C10-O11", "length_angstrom": 1.416}
{"bond": "O11-C12", "length_angstrom": 1.418}
{"bond": "C12-C13", "length_angstrom": 1.525}
{"bond": "C13-C14", "length_angstrom": 1.529}
{"bond": "C14-C5", "length_angstrom": 1.555}
{"bond": "C14-C8", "length_angstrom": 1.540}
{"bond": "C1-H15", "length_angstrom": 1.090}
{"bond": "C1-H16", "length_angstrom": 1.090}
{"bond": "C1-H17", "length_angstrom": 1.091}
{"bond": "C3-H18", "length_angstrom": 1.091}
{"bond": "C3-H19", "length_angstrom": 1.091}
{"bond": "C3-H20", "length_angstrom": 1.090}
{"bond": "C4-H21", "length_angstrom": 1.090}
{"bond": "C4-H22", "length_angstrom": 1.092}
{"bond": "C4-H23", "length_angstrom": 1.091}
{"bond": "C5-H24", "length_angstrom": 1.094}
{"bond": "C6-H25", "length_angstrom": 1.092}
{"bond": "C6-H26", "length_angstrom": 1.089}
{"bond": "C7-H27", "length_angstrom": 1.093}
{"bond": "C7-H28", "length_angstrom": 1.090}
{"bond": "C8-H29", "length_angstrom": 1.098}
{"bond": "C9-H30", "length_angstrom": 1.095}
{"bond": "C9-H31", "length_angstrom": 1.094}
{"bond": "C10-H32", "length_angstrom": 1.089}
{"bond": "C10-H33", "length_angstrom": 1.097}
{"bond": "C12-H34", "length_angstrom": 1.095}
{"bond": "C12-H35", "length_angstrom": 1.091}
{"bond": "C13-H36", "length_angstrom": 1.095}
{"bond": "C13-H37", "length_angstrom": 1.091}
{"bond": "C14-H38", "length_angstrom": 1.093}

{"angle": "C1-C2-C3", "value_degrees": 108.9}
{"angle": "C1-C2-C4", "value_degrees": 108.9}
{"angle": "C1-C2-C5", "value_degrees": 112.4}
{"angle": "C3-C2-C4", "value_degrees": 107.8}
{"angle": "C3-C2-C5", "value_degrees": 108.9}
{"angle": "C4-C2-C5", "value_degrees": 109.8}
{"angle": "C2-C5-C6", "value_degrees": 114.3}
{"angle": "C2-C5-C14", "value_degrees": 114.8}
{"angle": "C6-C5-C14", "value_degrees": 104.9}
{"angle": "C5-C6-C7", "value_degrees": 105.2}
{"angle": "C6-C7-C8", "value_degrees": 103.6}
{"angle": "C7-C8-C9", "value_degrees": 113.0}
{"angle": "C7-C8-C14", "value_degrees": 103.4}
{"angle": "C9-C8-C14", "value_degrees": 112.9}

CC(C)(C)[C@@H]1CC[C@H]2CCOCC[C@H]21

{"bond": "C1-C2", "length_angstrom": 1.529}
{"bond": "C2-C3", "length_angstrom": 1.529}
{"bond": "C2-C4", "length_angstrom": 1.529}
{"bond": "C2-C5", "length_angstrom": 1.543}
{"bond": "C5-C6", "length_angstrom": 1.536}
{"bond": "C6-C7", "length_angstrom": 1.521}
{"bond": "C7-C8", "length_angstrom": 1.528}
{"bond": "C8-C9", "length_angstrom": 1.522}
{"bond": "C9-C10", "length_angstrom": 1.522}
{"bond": "C10-O11", "length_angstrom": 1.414}
{"bond": "O11-C12", "length_angstrom": 1.415}
{"bond": "C12-C13", "length_angstrom": 1.543}
{"bond": "C13-C14", "length_angstrom": 1.527}
{"bond": "C14-C5", "length_angstrom": 1.553}
{"bond": "C14-C8", "length_angstrom": 1.557}
{"bond": "C1-H15", "length_angstrom": 1.090}
{"bond": "C1-H16", "length_angstrom": 1.091}
{"bond": "C1-H17", "length_angstrom": 1.092}
{"bond": "C3-H18", "length_angstrom": 1.090}
{"bond": "C3-H19", "length_angstrom": 1.089}
{"bond": "C3-H20", "length_angstrom": 1.091}
{"bond": "C4-H21", "length_angstrom": 1.092}
{"bond": "C4-H22", "length_angstrom": 1.091}
{"bond": "C4-H23", "length_angstrom": 1.091}
{"bond": "C5-H24", "length_angstrom": 1.098}
{"bond": "C6-H25", "length_angstrom": 1.092}
{"bond": "C6-H26", "length_angstrom": 1.089}
{"bond": "C7-H27", "length_angstrom": 1.090}
{"bond": "C7-H28", "length_angstrom": 1.095}
{"bond": "C8-H29", "length_angstrom": 1.095}
{"bond": "C9-H30", "length_angstrom": 1.093}
{"bond": "C9-H31", "length_angstrom": 1.092}
{"bond": "C10-H32", "length_angstrom": 1.090}
{"bond": "C10-H33", "length_angstrom": 1.097}
{"bond": "C12-H34", "length_angstrom": 1.089}
{"bond": "C12-H35", "length_angstrom": 1.096}
{"bond": "C13-H36", "length_angstrom": 1.092}
{"bond": "C13-H37", "length_angstrom": 1.090}
{"bond": "C14-H38", "length_angstrom": 1.089}

{"angle": "C1-C2-C3", "value_degrees": 108.6}
{"angle": "C1-C2-C4", "value_degrees": 108.4}
{"angle": "C1-C2-C5", "value_degrees": 108.9}
{"angle": "C3-C2-C4", "value_degrees": 108.6}
{"angle": "C3-C2-C5", "value_degrees": 112.5}
{"angle": "C4-C2-C5", "value_degrees": 109.7}
{"angle": "C2-C5-C6", "value_degrees": 115.2}
{"angle": "C2-C5-C14", "value_degrees": 115.5}
{"angle": "C6-C5-C14", "value_degrees": 105.3}
{"angle": "C5-C6-C7", "value_degrees": 103.5}
{"angle": "C6-C7-C8", "value_degrees": 103.3}
{"angle": "C7-C8-C9", "value_degrees": 112.8}
{"angle": "C7-C8-C14", "value_degrees": 104.1}
{"angle": "C9-C8-C14", "value_degrees": 115.2}

O=C1[C@@H](CO)CC[C@@H]1OC(F)(F)F

{"bond": "O1=C2", "length_angstrom": 1.206}
{"bond": "C2-C3", "length_angstrom": 1.516}
{"bond": "C3-C4", "length_angstrom": 1.522}
{"bond": "C4-O5", "length_angstrom": 1.408}
{"bond": "C3-C6", "length_angstrom": 1.531}
{"bond": "C6-C7", "length_angstrom": 1.535}
{"bond": "C7-C8", "length_angstrom": 1.520}
{"bond": "C8-O9", "length_angstrom": 1.423}
{"bond": "O9-C10", "length_angstrom": 1.340}
{"bond": "C10-F11", "length_angstrom": 1.317}
{"bond": "C10-F12", "length_angstrom": 1.335}
{"bond": "C10-F13", "length_angstrom": 1.341}
{"bond": "C8-C2", "length_angstrom": 1.532}
{"bond": "C3-H14", "length_angstrom": 1.095}
{"bond": "C4-H15", "length_angstrom": 1.097}
{"bond": "C4-H16", "length_angstrom": 1.089}
{"bond": "O5-H17", "length_angstrom": 0.963}
{"bond": "C6-H18", "length_angstrom": 1.087}
{"bond": "C6-H19", "length_angstrom": 1.093}
{"bond": "C7-H20", "length_angstrom": 1.086}
{"bond": "C7-H21", "length_angstrom": 1.091}
{"bond": "C8-H22", "length_angstrom": 1.094}

{"angle": "O1-C2-C3", "value_degrees": 126.6}
{"angle": "O1-C2-C8", "value_degrees": 124.7}
{"angle": "C3-C2-C8", "value_degrees": 108.7}
{"angle": "C2-C3-C4", "value_degrees": 111.7}
{"angle": "C2-C3-C6", "value_degrees": 103.7}
{"angle": "C4-C3-C6", "value_degrees": 116.4}
{"angle": "C3-C4-O5", "value_degrees": 112.1}
{"angle": "C3-C6-C7", "value_degrees": 104.2}
{"angle": "C6-C7-C8", "value_degrees": 102.5}
{"angle": "C7-C8-O9", "value_degrees": 115.1}
{"angle": "C7-C8-C2", "value_degrees": 104.1}
{"angle": "O9-C8-C2", "value_degrees": 109.5}
{"angle": "C8-O9-C10", "value_degrees": 115.4}
{"angle": "O9-C10-F11", "value_degrees": 108.3}